## Calculated bond lengths and angles (isolated molecules, atoms numbered as in the SMILES, hydrogens last)

### O=C(O)c1cccc(C2CCC2)c1

bond: length (Å)
- O1=C2: 1.205
- C2-O3: 1.351
- C2-C4: 1.483
- C4:C5: 1.395
- C5:C6: 1.386
- C6:C7: 1.393
- C7:C8: 1.394
- C8-C9: 1.497
- C9-C10: 1.550
- C10-C11: 1.544
- C11-C12: 1.544
- C8:C13: 1.396
- C13:C4: 1.392
- C12-C9: 1.550

angle: value (degrees)
- O1-C2-O3: 122.0
- O1-C2-C4: 124.8
- O3-C2-C4: 113.2
- C2-C4-C5: 117.8
- C2-C4-C13: 121.7
- C5-C4-C13: 120.5
- C4-C5-C6: 119.3
- C5-C6-C7: 120.0
- C6-C7-C8: 121.3
- C7-C8-C9: 120.8
- C7-C8-C13: 118.3
- C9-C8-C13: 120.9
- C8-C9-C10: 120.1
- C8-C9-C12: 120.1

### O=C(O)c1cccc(Cl)c1

bond: length (Å)
- O1=C2: 1.204
- C2-O3: 1.348
- C2-C4: 1.485
- C4:C5: 1.393
- C5:C6: 1.387
- C6:C7: 1.391
- C7:C8: 1.389
- C8-Cl9: 1.730
- C8:C10: 1.387
- C10:C4: 1.394

angle: value (degrees)
- O1-C2-O3: 122.6
- O1-C2-C4: 124.5
- O3-C2-C4: 112.9
- C2-C4-C5: 118.0
- C2-C4-C10: 121.4
- C5-C4-C10: 120.7
- C4-C5-C6: 119.7
- C5-C6-C7: 120.4
- C6-C7-C8: 119.2
- C7-C8-Cl9: 119.4
- C7-C8-C10: 121.4
- Cl9-C8-C10: 119.3
- C8-C10-C4: 118.7

### O=C(O)c1cccc([N+](=O)[O-])c1

bond: length (Å)
- O1=C2: 1.204
- C2-O3: 1.345
- C2-C4: 1.486
- C4:C5: 1.394
- C5:C6: 1.388
- C6:C7: 1.390
- C7:C8: 1.386
- C8-N9: 1.470
- N9=O10: 1.222
- N9-O11: 1.221
- C8:C12: 1.384
- C12:C4: 1.391

angle: value (degrees)
- O1-C2-O3: 123.0
- O1-C2-C4: 124.3
- O3-C2-C4: 112.7
- C2-C4-C5: 118.0
- C2-C4-C12: 121.6
- C5-C4-C12: 120.5
- C4-C5-C6: 120.2
- C5-C6-C7: 120.1
- C6-C7-C8: 118.5
- C7-C8-N9: 118.7
- C7-C8-C12: 122.7
- N9-C8-C12: 118.6
- C8-N9-O10: 117.4
- C8-N9-O11: 117.6

### O=Cc1cccc(-c2ccc(C(F)(F)F)cc2)c1

bond: length (Å)
- O1=C2: 1.209
- C2-C3: 1.479
- C3:C4: 1.392
- C4:C5: 1.390
- C5:C6: 1.388
- C6:C7: 1.402
- C7-C8: 1.479
- C8:C9: 1.396
- C9:C10: 1.388
- C10:C11: 1.389
- C11-C12: 1.499
- C12-F13: 1.336
- C12-F14: 1.338
- C12-F15: 1.342
- C11:C16: 1.391
- C16:C17: 1.387
- C7:C18: 1.392
- C18:C3: 1.394
- C17:C8: 1.398

angle: value (degrees)
- O1-C2-C3: 124.3
- C2-C3-C4: 119.4
- C2-C3-C18: 120.2
- C4-C3-C18: 120.4
- C3-C4-C5: 119.7
- C4-C5-C6: 119.8
- C5-C6-C7: 121.1
- C6-C7-C8: 120.6
- C6-C7-C18: 118.6
- C8-C7-C18: 120.8
- C7-C8-C9: 120.6
- C7-C8-C17: 120.6
- C9-C8-C17: 118.7
- C8-C9-C10: 120.8

### O=Cc1cccc(-c2ccc(F)cc2)c1

bond: length (Å)
- O1=C2: 1.210
- C2-C3: 1.479
- C3:C4: 1.392
- C4:C5: 1.390
- C5:C6: 1.388
- C6:C7: 1.402
- C7-C8: 1.479
- C8:C9: 1.397
- C9:C10: 1.389
- C10:C11: 1.383
- C11-F12: 1.342
- C11:C13: 1.383
- C13:C14: 1.389
- C7:C15: 1.392
- C15:C3: 1.394
- C14:C8: 1.397

angle: value (degrees)
- O1-C2-C3: 124.4
- C2-C3-C4: 119.4
- C2-C3-C15: 120.2
- C4-C3-C15: 120.4
- C3-C4-C5: 119.6
- C4-C5-C6: 119.9
- C5-C6-C7: 121.2
- C6-C7-C8: 120.7
- C6-C7-C15: 118.5
- C8-C7-C15: 120.8
- C7-C8-C9: 120.8
- C7-C8-C14: 120.6
- C9-C8-C14: 118.6
- C8-C9-C10: 121.1

### O=Cc1cccc(Br)c1

bond: length (Å)
- O1=C2: 1.209
- C2-C3: 1.480
- C3:C4: 1.395
- C4:C5: 1.386
- C5:C6: 1.394
- C6:C7: 1.388
- C7-Br8: 1.887
- C7:C9: 1.388
- C9:C3: 1.392

angle: value (degrees)
- O1-C2-C3: 124.1
- C2-C3-C4: 120.6
- C2-C3-C9: 118.8
- C4-C3-C9: 120.6
- C3-C4-C5: 119.5
- C4-C5-C6: 120.4
- C5-C6-C7: 119.3
- C6-C7-Br8: 119.5
- C6-C7-C9: 121.0
- Br8-C7-C9: 119.4
- C7-C9-C3: 119.1